Computed tautomeric equilibria (isolated molecules, 298.15 K, ±0.3 to 0.7 kcal/mol)

tautomer A: tautomer B | ΔH (A to B) (kcal/mol) | ΔG (A to B) (kcal/mol)
COCSC(=O)Cc1ccc(F)cc1: COCSC(O)=Cc1ccc(F)cc1 | 13.0 | 13.1
COCSC(C)=O: C=C(O)SCOC | 17.9 | 18.9
COc1ccc(CC(=O)SC)cc1: COc1ccc(C=C(O)SC)cc1 | 16.5 | 16.7
COc1ccc(CSC(=O)CC(C)(C)C)cc1: COc1ccc(CSC(O)=CC(C)(C)C)cc1 | 20.6 | 20.2
COc1ccc(CSC(=O)CCC(=O)O)cc1: COc1ccc(CSC(O)=CCC(=O)O)cc1 | 15.0 | 16.5
COc1ccc(CSC(=O)CCC(=O)O)cc1: COc1ccc(CSC(=O)CC=C(O)O)cc1 | 21.4 | 22.0
COc1ccc(CSC(=O)CCC(=O)O)cc1: COc1ccc(CSC(O)=CC=C(O)O)cc1 | 37.3 | 37.3
CP(C)CC(=O)SCc1ccc(Cl)cc1: CP(C)C=C(O)SCc1ccc(Cl)cc1 | 17.0 | 16.4
CP(C)CSC(=O)CC1CCC1: CP(C)CSC(O)=CC1CCC1 | 18.4 | 18.1
CS(=O)(=O)CC(=O)SCC(N)=O: CS(=O)(=O)C=C(O)SC=C(N)O | 32.1 | 32.0
CS(=O)(=O)CC(=O)SCC(N)=O: CS(=O)(=O)C=C(O)SCC(N)=O | 13.5 | 13.6
CS(=O)(=O)CC(=O)SCC(N)=O: CS(=O)(=O)CC(=O)SC=C(N)O | 18.6 | 18.5
CS(=O)(=O)CC(=O)SCC(N)=O: CS(=O)(=O)CC(=O)SCC(=N)O | 13.2 | 13.3